Molecules heated until they break, 1.5 ps at each temperature, computed:

SMILES                                                                                                         first breaks at (K)  bonds broken             pieces
O=CCC=C[Si](C=CCC=O)(C=CCC=O)C=CCC=O                                                                           3200                 2 C–C, C–H and C–Si      C11H13O2Si, C2H3O, C2H2, CHO and H
C=CC(F)(F)NC(=O)N=Nc1ccc2c(c1)C1(C#CC34CC(P)(C3)C4)c3ccc(CSSc4ccc(C56CC7CC(CC(C7)C5)C6)cc4)cc3C2c2cc(OC)ccc21  2500                 3 C–N                    C45H42OPS2, C3H3F2, CHNO and N2 (nitrogen)
CONNNC#Cc1ccc2cc(OOc3ccc(C#CNO)cc3)ccc2c1                                                                      1000                 O–O                      C13H12N3O2 and C8H6NO2
O=C(O)C(=O)SNc1cc(NSC(=O)C(=O)O)c(NSC(=O)C(=O)O)c(NSC(=O)C(=O)O)c1NSC(=O)C(=O)O                                2500                 N–H and N–S              C14H9N5O12S4 and C2H2O3S
O=C(OOOF)C12C3C4C1C1(C(=O)NBr)C2C3C41NNNO                                                                      1000                 C–C and O–O              C9H10BrN4O2, CO2 (carbon dioxide) and O2F
FC(F)([SiH3])[SiH]1O[Si](C(F)(F)[SiH3])(C(F)(F)[SiH3])O[Si](C(F)(F)[SiH3])(C(F)(F)[SiH3])O1                    3200                 C–F and C–Si             C4H13F9O3Si7 and CH3FSi
BrNN/N=N/NN[PH]1=NP(NN/N=N/NNBr)(NN/N=N/NNBr)=NP(NN/N=N/NNBr)(NN/N=N/NNBr)=N1                                  1000                 2 Br–N, 2 N–H and 2 N–N  P3H19N29Br3, 2 HBr (hydrogen bromide) and 2 N2
ONC#CSS[Si](SSC#CNO)(SSC#CNO)SSC#CNO                                                                           2500                 3 N–O, S–S and S–Si      C6H4N3OS6Si, C2HNS2 and 3 HO


SMILES	first breaks at (K)	bonds broken	pieces
N#CNNP1(C(F)(F)C#N)=N[PH]([SiH2]c2ccc(P)cc2)=N[PH2]=N1	3200	N–N, N–P, P–H, P–Si and Si–H	C8H10F2N5P4Si, CHN2 and 2 H
BrC12CC3CC(C1)CC(Br)(C3)C2	4000	2 Br–C, 3 C–C and 2 C–H	C10H12 and 2 HBr
Cl[SiH2]C12CC([SiH2]Cl)(C1)C2	none up to 4000	none	C5H10Cl2Si2
CC(C)(C)c1ccc2c(c1)C1c3ccccc3C2(C(C)(C)c2ccc(C#Cc3ccccc3)cc2)c2ccccc21	4000	4 C–C	C39H30 and 2 CH3
ONN[SiH2]PC12CC3(P[SiH2]NNO)CC(P[SiH2]NNO)(C1)CC(P[SiH2]NNO)(C2)C3	2500	C–P, N–O, P–H and Si–H	C10H29N6O3P3Si3, PSiH6N2O and H
C=CC(=O)OONOOC(=O)C=C	1000	2 O–O	2 C3H3O2 and HNO2
O=COC(=O)OC1COCCOC(OC(=O)OC=O)CO1	2500	C–H and 2 C–O	C8H10O7, C2HO4 and H
FC#CS[SiH]1O[SiH2]O[SiH](SC#CF)O1	none up to 4000	none	C4H4F2O3S2Si3
O=C(NNNS)c1sc(C(=O)NNNS)c(C(=O)NNNS)c1C(=O)NNNS	2500	2 N–H, 3 N–N and N–S	C8H10N8O4S2, 2 H2NS, N2 (nitrogen), HS and H
[SiH3]NNc1cc(NN[SiH3])c(NN[SiH3])c(NN[SiH3])c1	2500	N–N and Si–H	C6H18N7Si3 and SiH4N
FC(F)(F)c1cc2ccc3c(C(F)(F)F)cc(C(F)(F)F)c4ccc(c1)c2c34	none up to 4000	none	C19H7F9
C=CC12C3C4C1C1C2(C(=O)NCl)C3C41C(C)(C)C(C)(C)BC	3200	4 C–C	C14H15ClNO and C4H10B


SMILES,first breaks at (K),bonds broken,pieces
O=C(NSO)[SiH](C(=O)NSO)C(=O)NSO,2500,C–N and C–Si,C2H7N3O5S3Si and CO (carbon monoxide)
OP[SiH](PO)[Si](PO)(PO)PO,3200,O–H and P–H,P5Si2H9O5 and 2 H
CC(C)([SiH3])C=Cc1cc2ccc3c(C=CC(C)(C)[SiH3])cc(C=CC(C)(C)[SiH3])c4ccc(c1)c2c34,4000,"2 C=C, 4 C–C, 2 C–Si and 2 Si–H","C24H20Si2, C3H4, 4 CH3, H2Si and 2 H"
CC#CC12C3C4C5C3C1C5(C(=O)NC13CC(C)(C1)C3)C42,3200,5 C–C and C–H,C18H18NO and H
CC(C)(C(=O)OC(=O)O)C1CC12CC2C(C)(C)C(=O)OC(=O)O,3200,4 C–C,"C9H12O4, C4H2O4 and 2 CH3"
SC1CC12CC2S,3200,3 C–C,C3H4S and C2H4S
[N-]=[N+]=NNNC1CC12CC2NNN=[N+]=[N-],1800,"2 C–C, 2 N=N, 2 N–H and 3 N–N","C5H9N2, 4 N2 (nitrogen) and H"
CC(C)(C)S(=O)(=O)C(C)(C)C,2500,2 C–S,2 C4H9 and SO2 (sulfur dioxide)
C=CC(F)(F)c1ccc(C23CC(SSOOC(F)(F)F)(C2)C3)cc1,1000,O–O,C14H13F2OS2 and CF3O
O=C(OO)PCC1CCC1CPC(=O)OO,1800,C–P and O–O,"C7H13O3P2, CO2 and HO"
O=[N+]([O-])[SiH2]PC12C3C4C5C3C1(SSS)C5C42,3200,"4 C–C, N–O, N–Si, P–Si, S–H and S–S","C8H7PS, SiH2O, HS2 and NO"
CC(C)(C)NN[SiH2]C1CCCC(C#CC#CBr)C1,4000,"C–H, C–N, C–Si, N–N and Si–H","C10H11Br, C4H8, SiH3N2 and H"
NNBc1ccc2ccc3ccc(BNN)c4ccc1c2c34,4000,N–N,C16H14B2N3 and H2N
FC(F)(P)c1cc(C(F)(F)P)c(C(F)(F)P)c(C(F)(F)P)c1,3200,"C–F, 2 C–P and 2 P–H","C10H5F7P2, 2 H2P and HF (hydrogen fluoride)"
C=C/C=C/SSC=Cc1cc(SS[SiH2]c2ccccc2)c2c(C#N)c(C)c(NNC#N)c(POOP)c2c1C,1000,O–O,C26H24N4OPS4Si and PH2O
O=C(S)BC1CC12CC2BC(=O)S,1000,B–C and C–S,C6H10B2OS2 and CO
C1CCC(PNNC2C(NNPC3CCCCC3)C(NNPC3CCCCC3)C2NNPC2CCCCC2)CC1,3200,"C–C, C–P, N–H, 3 N–N and P–H","C10H22N5P, C6H13NP, C6H12NP, C6H12 and PHN"
N[SiH]([SiH2]OCC1CCCCC1)C(F)(F)F,3200,"C–F, C–Si, Si–H and Si–Si","C7H14OSi, SiH4NF and CF2 (difluorocarbene)"
SNC#CNN[SiH]1O[SiH](NNC#CNS)O[SiH](NNC#CNS)O1,3200,"C≡C, 2 N–H, N–N, 3 N–S and Si–H","C4H9N7O3Si3, 2 CHN, H2S and 2 HS"
B(/C=C/C1CCCCC1)C1CC12CC2B/C=C/C1CCCCC1,3200,3 C–C,C11H17B and C10H17B


SMILES                                                                                   first breaks at (K)  bonds broken                               pieces
CC(C)(C)P1(C(=O)OC(=O)OC(F)(F)F)=N[PH]([SiH2]C23CC(Cl)(C2)C3)=NP(N)(SC23CC(F)(C2)C3)=N1  2500                 3 C–C, C–F, 2 C–O, C–P, N–P, P–H and P–Si  C9H18FN4P3S, C5H8ClFSi, CF2O, CO2 and CO
O=C(NNSS[SiH]1O[SiH](SSNNC(=O)NC2CCCCC2)O[SiH](SSNNC(=O)NC2CCCCC2)O1)NC1CCCCC1           3200                 C–N, N–N, 2 N–S, S–S and S–Si              2 C7H14N3O, C6H12N, Si3H4NS3O3, CHNO and S3
CC(C)(C)NC(=O)NN[SiH2]c1ccc2c(c1)C1([SiH2]OC(=O)OS)c3ccc(P)cc3C2c2cc(N=Nc3ccccc3)ccc21   2500                 2 C–N and N–Si                             C27H22N2O3PSSi2, C4H9, CHNO and H2N2
N#CBBC1CC12CC2BBC#N                                                                      3200                 B–B, 2 B–C, 3 B–H, 4 C–C and C–H           C6H8B3N and CH2BN